Conformers of CCOc1ncc(N(C)C)c2cccnc12 (calculated, isolated molecules, atoms numbered as in the SMILES, hydrogens last, from a machine-learned potential, ±0.1 kcal/mol)

conformer: shape | relative energy (kcal/mol)
1: C1-C2-O3-C4 -179°; C2-O3-C4-N5 1°; C6-C7-N8-C9 21° | 0.00
2: C1-C2-O3-C4 81°; C2-O3-C4-N5 1°; C6-C7-N8-C9 21° | 0.52
3: C1-C2-O3-C4 82°; C2-O3-C4-N5 1°; C6-C7-N8-C9 -21° | 0.54